Tautomeric equilibria (computed, isolated molecules, 298.15 K, from a machine-learned potential, ±1.7 kJ/mol)

{"tautomer_a": "C=CCC=CC(=O)CN", "tautomer_b": "C=CC=CC=C(O)CN", "delta_h_a_to_b_kj_per_mol": 0.5, "delta_g_a_to_b_kj_per_mol": 6.1}
{"tautomer_a": "C=CCC=CC(=O)CN", "tautomer_b": "C=CC=CCC(O)C=N", "delta_h_a_to_b_kj_per_mol": 24.2, "delta_g_a_to_b_kj_per_mol": 28.9}
{"tautomer_a": "C=CCC=CC(=O)CN", "tautomer_b": "CC=CC=CC(=O)CN", "delta_h_a_to_b_kj_per_mol": -30.9, "delta_g_a_to_b_kj_per_mol": -30.6}
{"tautomer_a": "C=CCC=CC(=O)CN", "tautomer_b": "C=CCC=CC(O)C=N", "delta_h_a_to_b_kj_per_mol": 40.0, "delta_g_a_to_b_kj_per_mol": 43.7}